Conformers, computed (isolated molecules, atoms numbered as in the SMILES, hydrogens last, ±0.4 kJ/mol)

**CSC[Si@@](C)(CNO)c1nnn[nH]1**

conformer: shape | ΔE (kJ/mol)
- 1: C1-S2-C3-Si4 168°; S2-C3-Si4-C5 154°; C3-Si4-C6-N7 61°; Si4-C6-N7-O8 -82°; C6-N7-O8-H25 103° | 0.00
- 2: C1-S2-C3-Si4 172°; S2-C3-Si4-C5 175°; C3-Si4-C6-N7 70°; Si4-C6-N7-O8 -177°; C6-N7-O8-H25 -125° | 1.89
- 3: C1-S2-C3-Si4 170°; S2-C3-Si4-C5 55°; C3-Si4-C6-N7 175°; Si4-C6-N7-O8 -177°; C6-N7-O8-H25 -128° | 2.84
- 4: C1-S2-C3-Si4 175°; S2-C3-Si4-C5 -82°; C3-Si4-C6-N7 54°; Si4-C6-N7-O8 -179°; C6-N7-O8-H25 -127° | 3.98

**C=C[C@@H](OC/C=C/C(C)=O)C(N)=O**

- 1: C1-C2-C3-O4 4°; C2-C3-O4-C5 -154°; C3-O4-C5-C6 74°; O4-C5-C6-C7 -126°; C6-C7-C8-C9 -2° | 0.00
- 2: C1-C2-C3-O4 124°; C2-C3-O4-C5 -71°; C3-O4-C5-C6 -180°; O4-C5-C6-C7 -2°; C6-C7-C8-C9 0° | 0.88
- 3: C1-C2-C3-O4 3°; C2-C3-O4-C5 -159°; C3-O4-C5-C6 -175°; O4-C5-C6-C7 133°; C6-C7-C8-C9 -177° | 2.50
- 4: C1-C2-C3-O4 136°; C2-C3-O4-C5 -163°; C3-O4-C5-C6 -176°; O4-C5-C6-C7 -1°; C6-C7-C8-C9 179° | 2.77
- 5: C1-C2-C3-O4 134°; C2-C3-O4-C5 -156°; C3-O4-C5-C6 81°; O4-C5-C6-C7 4°; C6-C7-C8-C9 178° | 3.02

**CCOCCOc1cc(C(N)(F)F)ccc1C#N**

- 1: C1-C2-O3-C4 177°; C2-O3-C4-C5 94°; O3-C4-C5-O6 -70°; C4-C5-O6-C7 179°; C5-O6-C7-C8 3° | 0.00
- 2: C1-C2-O3-C4 177°; C2-O3-C4-C5 -169°; O3-C4-C5-O6 68°; C4-C5-O6-C7 -87°; C5-O6-C7-C8 -66° | 1.03
- 3: C1-C2-O3-C4 -177°; C2-O3-C4-C5 170°; O3-C4-C5-O6 -68°; C4-C5-O6-C7 87°; C5-O6-C7-C8 68° | 1.19
- 4: C1-C2-O3-C4 71°; C2-O3-C4-C5 170°; O3-C4-C5-O6 179°; C4-C5-O6-C7 178°; C5-O6-C7-C8 2° | 4.77
- 5: C1-C2-O3-C4 -179°; C2-O3-C4-C5 87°; O3-C4-C5-O6 -178°; C4-C5-O6-C7 179°; C5-O6-C7-C8 2° | 5.97

**NC[C@@H]1CCC[C@@H](NC(=O)c2ccnc3c2CCN3)C1**

- 1: H21-N1-C2-C3 168°; N1-C2-C3-C4 175°; C6-C7-N8-C9 -159°; C7-N8-C9-O10 -1°; N8-C9-C11-C12 -154°; C2 on C3 axial; N8 on C7 equatorial | 0.00
- 2: H21-N1-C2-C3 61°; N1-C2-C3-C4 63°; C6-C7-N8-C9 -78°; C7-N8-C9-O10 -3°; N8-C9-C11-C12 22°; C2 on C3 equatorial; N8 on C7 axial | 0.17
- 3: H21-N1-C2-C3 -54°; N1-C2-C3-C4 -63°; C6-C7-N8-C9 -111°; C7-N8-C9-O10 -1°; N8-C9-C11-C12 23°; C2 on C3 axial; N8 on C7 equatorial | 3.30
- 4: H21-N1-C2-C3 63°; N1-C2-C3-C4 -177°; C6-C7-N8-C9 63°; C7-N8-C9-O10 -1°; N8-C9-C11-C12 -28°; C2 on C3 axial; N8 on C7 equatorial | 7.22
- 5: H21-N1-C2-C3 159°; N1-C2-C3-C4 61°; C6-C7-N8-C9 -162°; C7-N8-C9-O10 4°; N8-C9-C11-C12 -26°; C2 on C3 axial; N8 on C7 equatorial | 10.79